Calculated geometry and vibrations (gas phase, Å, at the energy minimum)

CCc1oncc1N(C)[C@@H]1NCC[C@@H]2CC[C@@H]21, C13H21N3O

38
CCc1oncc1N(C)[C@@H]1NCC[C@@H]2CC[C@@H]21 C13H21N3O
O 3.089 1.279 -0.801
C 3.206 -1.101 -0.372
H -2.000 0.415 -2.078
H -3.644 -0.443 -0.482
C 2.448 0.098 -0.807
H -1.581 -1.530 -0.745
H 2.587 -1.969 -0.600
H -1.405 1.524 3.206
C -0.058 0.745 1.549
C -1.053 0.612 2.726
C -2.947 0.904 1.048
H -0.347 -1.381 1.242
C -2.025 -0.092 1.753
C -3.149 0.539 -0.411
H 4.118 -0.171 1.361
H 4.119 -1.176 -0.964
C 1.163 0.272 -1.214
H -2.596 -0.938 2.137
H -0.677 -0.074 3.483
H 2.646 -1.074 1.721
H -2.510 1.903 1.081
H 1.003 0.636 1.759
N 2.206 2.284 -1.221
C -0.790 -0.449 0.884
H -3.790 1.269 -0.903
H -3.905 0.951 1.566
H -0.391 -0.292 -3.372
H 0.227 2.246 -1.795
H 4.149 -1.936 1.388
N -1.848 0.534 -1.083
C -0.020 -1.120 -2.753
N 0.202 -0.755 -1.359
H -0.737 -1.939 -2.796
H 0.919 -1.458 -3.186
H -0.215 1.668 0.995
C -1.028 -0.585 -0.606
C 1.079 1.674 -1.469
C 3.552 -1.068 1.116

Harmonic vibrations (cm^-1): 27, 47, 59, 75, 136, 144, 158, 184, 201, 209, 240, 248, 279, 304, 322, 353, 371, 401, 444, 489, 522, 570, 634, 647, 664, 681, 712, 754, 780, 791, 825, 863, 885, 900, 907, 915, 932, 938, 947, 970, 984, 993, 1013, 1058, 1072, 1083, 1095, 1102, 1111, 1136, 1152, 1159, 1162, 1186, 1201, 1207, 1226, 1246, 1256, 1259, 1264, 1280, 1286, 1290, 1334, 1344, 1345, 1354, 1377, 1392, 1394, 1413, 1419, 1435, 1461, 1479, 1482, 1486, 1493, 1495, 1504, 1507, 1508, 1511, 1523, 1530, 1685, 2914, 2935, 2973, 3042, 3046, 3051, 3052, 3056, 3066, 3074, 3085, 3086, 3092, 3102, 3114, 3123, 3125, 3133, 3144, 3259, 3511
Zero-point energy: 209.9 kcal/mol
Entropy at 298.15 K (vibrations below 60 cm^-1 counted as 60): 526.8 J/(mol K)
Rotational constants (GHz): 0.729, 0.370, 0.323

CCc1oncc1N(C)[C@@H]1NCC[C@@H]2CC[C@H]21, C13H21N3O

38
CCc1oncc1N(C)[C@@H]1NCC[C@@H]2CC[C@H]21 C13H21N3O
O -1.847 -2.533 -1.733
C -2.520 -1.729 0.139
C -0.095 0.414 1.027
H 2.563 -3.032 -1.420
H 1.278 2.659 0.776
H 1.809 -2.241 -0.026
C -0.743 -2.121 -1.082
C 1.632 -2.904 -0.870
C -1.099 -1.584 0.120
N -0.252 -1.030 1.110
H -2.329 2.969 1.110
H -1.119 2.952 -1.074
C 1.858 2.279 -1.236
N -2.974 -2.290 -0.949
H 0.497 0.708 1.899
C 0.760 2.430 -0.164
H 1.435 2.240 -2.240
C -1.311 2.584 1.064
H 0.362 -3.009 -2.620
C 2.065 0.839 -0.673
H 2.744 0.855 0.181
C 0.552 -2.336 -1.784
H -0.647 -2.559 2.471
C 0.591 0.911 -0.220
N -1.393 1.117 1.129
H 2.366 0.051 -1.359
H 0.150 -1.137 3.151
C -0.616 -1.472 2.454
H -0.042 0.673 -1.083
H -1.580 -1.078 2.788
H 0.885 -1.389 -2.213
C -0.561 3.156 -0.157
H -1.966 0.802 0.352
H 2.698 2.970 -1.219
H -3.217 -1.448 0.911
H 1.330 -3.875 -0.479
H -0.463 4.239 -0.053
H -0.801 2.922 1.970

Harmonic vibrations (cm^-1): 34, 50, 72, 92, 137, 144, 156, 190, 211, 216, 232, 242, 271, 303, 339, 363, 370, 419, 450, 482, 499, 546, 593, 617, 644, 664, 701, 735, 793, 797, 801, 860, 886, 903, 907, 920, 925, 942, 960, 967, 988, 1006, 1021, 1039, 1075, 1098, 1102, 1107, 1127, 1151, 1155, 1161, 1168, 1183, 1199, 1210, 1230, 1237, 1240, 1255, 1261, 1268, 1282, 1296, 1313, 1326, 1346, 1360, 1375, 1384, 1417, 1419, 1426, 1435, 1460, 1484, 1485, 1493, 1493, 1496, 1499, 1501, 1507, 1511, 1524, 1525, 1673, 2988, 3006, 3010, 3027, 3029, 3034, 3047, 3050, 3059, 3061, 3078, 3090, 3092, 3096, 3120, 3123, 3128, 3131, 3141, 3245, 3479
Zero-point energy: 209.8 kcal/mol
Entropy at 298.15 K (vibrations below 60 cm^-1 counted as 60): 524.0 J/(mol K)
Rotational constants (GHz): 0.665, 0.386, 0.321

CCc1oncc1N(C)[C@@H]1NCC[C@H]2CC[C@@H]21, C13H21N3O

38
CCc1oncc1N(C)[C@@H]1NCC[C@H]2CC[C@@H]21 C13H21N3O
H -2.312 2.883 0.091
H -0.616 0.102 -2.487
C -0.239 2.260 0.109
H 2.762 -1.670 3.427
H -3.779 -0.254 1.675
N 0.250 -0.708 -0.738
H 0.422 1.730 0.808
H 2.280 -0.125 -2.921
N -0.201 1.679 -1.238
H -4.253 0.782 0.304
H 4.027 -1.466 2.213
H -1.389 0.197 1.192
N 3.713 0.152 -1.477
C 2.955 -1.581 2.359
C -1.656 2.248 0.690
O 3.682 0.078 -0.081
C -2.962 -0.861 -0.368
C 2.495 -0.119 -1.864
H -1.637 2.633 1.711
H 0.132 3.281 0.019
H 2.644 -2.506 1.877
C 2.436 -0.229 0.321
H -2.416 -1.668 0.118
H 0.703 1.838 -1.658
H 0.585 -2.775 -0.771
H 0.392 -2.060 -2.384
H -2.618 0.947 -1.456
C -3.469 0.142 0.711
C 2.198 -0.389 1.776
C -0.617 0.298 -1.405
C -2.024 0.275 -0.831
C 1.623 -0.368 -0.760
H 1.123 -0.513 1.907
H 2.494 0.528 2.289
C -2.081 0.805 0.599
H -3.674 -1.269 -1.082
H -1.014 -2.272 -1.333
C 0.043 -2.024 -1.342

Harmonic vibrations (cm^-1): 30, 38, 54, 85, 120, 149, 154, 173, 212, 222, 226, 257, 276, 316, 331, 358, 386, 427, 465, 482, 500, 550, 597, 623, 653, 678, 726, 749, 768, 781, 796, 826, 880, 897, 906, 910, 926, 936, 952, 971, 991, 992, 1021, 1035, 1061, 1092, 1099, 1115, 1124, 1147, 1155, 1162, 1171, 1180, 1191, 1207, 1217, 1244, 1253, 1260, 1262, 1264, 1278, 1305, 1327, 1336, 1345, 1353, 1374, 1397, 1408, 1416, 1427, 1436, 1458, 1482, 1489, 1491, 1501, 1505, 1507, 1507, 1512, 1513, 1515, 1522, 1685, 2951, 2969, 2972, 3016, 3035, 3040, 3046, 3049, 3060, 3066, 3085, 3090, 3094, 3099, 3119, 3126, 3132, 3134, 3151, 3235, 3562
Zero-point energy: 209.8 kcal/mol
Entropy at 298.15 K (vibrations below 60 cm^-1 counted as 60): 526.7 J/(mol K)
Rotational constants (GHz): 0.777, 0.325, 0.316

N#CC(=O)c1cccc(/C=N/O)c1, C9H6N2O2

19
N#CC(=O)c1cccc(/C=N/O)c1 C9H6N2O2
C -1.097 -0.970 -0.509
C -0.671 -1.746 0.556
C 0.955 -0.069 1.127
H 0.693 -1.906 2.214
H -2.824 1.308 -4.149
O -2.107 1.695 -3.643
H 1.009 1.668 -0.122
C 2.465 -0.424 3.099
C 0.359 -1.301 1.382
C -0.926 1.116 -1.886
N -1.872 0.740 -2.657
N 2.791 -1.103 3.976
C -0.499 0.272 -0.770
C 0.527 0.716 0.053
H -1.138 -2.701 0.748
C 2.049 0.445 1.974
H -0.427 2.068 -2.049
O 2.610 1.503 1.810
H -1.896 -1.310 -1.152

Harmonic vibrations (cm^-1): 37, 74, 96, 145, 146, 158, 233, 272, 310, 354, 409, 422, 432, 432, 502, 545, 637, 664, 695, 740, 745, 828, 898, 928, 958, 969, 1002, 1014, 1014, 1050, 1117, 1190, 1204, 1282, 1304, 1325, 1356, 1436, 1480, 1523, 1629, 1651, 1680, 1732, 2269, 3130, 3192, 3196, 3205, 3217, 3838
Zero-point energy: 83.9 kcal/mol
Entropy at 298.15 K (vibrations below 60 cm^-1 counted as 60): 445.8 J/(mol K)
Rotational constants (GHz): 2.221, 0.372, 0.318

N#CC(=O)c1cccc(/C=N\O)c1, C9H6N2O2

19
N#CC(=O)c1cccc(/C=N\O)c1 C9H6N2O2
H 2.327 -2.695 1.780
C 0.276 -0.608 2.366
C -1.157 1.029 1.274
O -0.165 0.675 -3.623
H -1.519 1.266 2.266
O 1.737 -2.020 1.436
C 0.280 -0.261 -0.161
C -0.180 0.036 1.129
N 1.129 -1.537 2.591
C 1.259 -0.934 -2.744
C -1.669 1.713 0.177
H -2.422 2.474 0.321
H -0.181 -0.251 3.281
C 0.231 0.124 -2.623
C -1.212 1.415 -1.096
C -0.239 0.427 -1.254
H 1.032 -1.018 -0.305
H -1.591 1.926 -1.969
N 2.063 -1.760 -2.847

Harmonic vibrations (cm^-1): 28, 51, 93, 130, 173, 183, 268, 273, 322, 396, 409, 428, 459, 484, 502, 605, 636, 695, 698, 746, 769, 828, 907, 908, 949, 962, 967, 1012, 1014, 1032, 1114, 1188, 1200, 1281, 1329, 1354, 1362, 1400, 1471, 1519, 1627, 1646, 1690, 1732, 2269, 3170, 3182, 3204, 3217, 3252, 3838
Zero-point energy: 84.3 kcal/mol
Entropy at 298.15 K (vibrations below 60 cm^-1 counted as 60): 441.9 J/(mol K)
Rotational constants (GHz): 1.089, 0.656, 0.410

CC(C)(C)[C@@H]1CC[C@@H]1c1ccc(F)cc1, C14H19F

34
CC(C)(C)[C@@H]1CC[C@@H]1c1ccc(F)cc1 C14H19F
H -3.317 -0.113 0.169
C 1.249 0.379 -3.528
H -2.612 -1.479 1.041
H -1.259 1.535 2.818
H 2.583 1.821 -2.693
H 0.577 -2.308 0.298
H -2.024 2.057 -0.030
H -0.275 -2.118 -1.875
C 0.345 -1.247 -2.043
H -2.194 0.049 3.027
H -2.879 1.408 2.128
C 1.118 0.177 2.030
C -0.124 -0.496 1.411
C 1.967 -0.957 1.420
H -2.003 -1.036 -0.560
H 1.333 1.137 1.561
H 1.138 0.302 3.111
H -0.459 -1.265 2.116
H 2.941 -0.705 1.005
C 0.828 -1.254 0.412
H -0.074 -1.174 -4.163
H -0.792 1.149 -0.902
H 2.393 0.891 -0.412
C 1.956 0.965 -2.495
C -1.371 0.303 1.029
C 1.019 -0.674 -0.962
H 2.086 -1.781 2.121
H -0.342 2.148 0.482
C 1.839 0.429 -1.217
C -2.384 -0.639 0.381
C -1.106 1.478 0.086
C -1.960 0.855 2.329
C 0.447 -0.729 -3.329
F 1.358 0.891 -4.766

Harmonic vibrations (cm^-1): 47, 61, 74, 131, 156, 200, 223, 234, 259, 274, 290, 310, 328, 359, 380, 397, 421, 428, 469, 496, 517, 576, 640, 650, 713, 737, 755, 828, 831, 841, 851, 908, 945, 948, 952, 958, 959, 972, 978, 987, 1019, 1034, 1054, 1068, 1078, 1102, 1120, 1180, 1186, 1223, 1233, 1251, 1256, 1266, 1268, 1270, 1283, 1311, 1319, 1330, 1375, 1392, 1397, 1402, 1429, 1449, 1485, 1490, 1491, 1492, 1509, 1511, 1514, 1524, 1552, 1639, 1657, 3011, 3020, 3024, 3033, 3063, 3064, 3072, 3094, 3096, 3099, 3102, 3111, 3114, 3128, 3133, 3176, 3195, 3213, 3214
Zero-point energy: 186.1 kcal/mol
Entropy at 298.15 K (vibrations below 60 cm^-1 counted as 60): 492.0 J/(mol K)
Rotational constants (GHz): 1.045, 0.384, 0.343